Calculated geometry and vibrations (gas phase, Å, at the energy minimum)

**C=C[C@]12C[C@H]3C[C@H](C(C)=O)N[C@@H]3S[C@H]1CCCN2, C14H22N2OS**

40
C14H22N2OS
H 2.4357 1.0966 0.1703
C -1.8197 1.4379 -0.1269
H 2.1091 0.4961 2.6710
C 0.9270 -1.2663 0.8297
C -0.0915 -0.1169 1.0518
C -3.2801 1.4044 -2.1852
H -1.8993 2.9527 -1.7077
C 2.9384 0.1332 0.0583
C 0.1760 -2.5329 0.4908
C 1.9276 -0.9513 -0.3163
H -1.4051 -0.6025 -0.5886
C -4.4702 2.2679 -1.8679
H 3.1097 -0.7727 3.3714
N 1.7278 -1.5183 2.0318
H -1.3876 2.2509 0.4584
H -1.2242 0.4596 -2.8731
H -4.4169 3.1654 -2.4855
H 4.3285 0.5921 1.6462
H -5.3888 1.7341 -2.0888
H -2.7787 1.1750 0.3197
H 2.4728 -1.8791 -0.5040
H 3.6468 0.2423 -0.7626
C -1.9453 1.8645 -1.6281
H -0.2278 -4.5707 0.7674
C 0.3547 -3.7155 1.0783
C 0.0579 0.7292 -1.3251
O -3.3716 0.3929 -2.8455
H 1.1040 -1.7741 2.7872
S 1.1323 -0.5876 -1.9181
C 3.6502 -0.2127 1.3597
H -0.7751 -0.4305 1.8455
H 1.0906 -3.8592 1.8557
H -4.4561 2.5904 -0.8276
H -0.5471 -2.4534 -0.3096
C -0.8544 0.2594 -0.2037
N -0.8311 1.2459 -2.3587
H 4.2413 -1.1212 1.2273
C 2.6247 -0.4498 2.4504
H 0.6799 1.5546 -0.9639
H 0.4354 0.7693 1.4159

Frequencies (harmonic, cm-1): 32, 59, 73, 84, 108, 112, 138, 185, 200, 218, 245, 278, 284, 293, 310, 342, 353, 368, 404, 424, 440, 450, 476, 528, 573, 586, 604, 627, 681, 716, 732, 746, 768, 784, 802, 866, 887, 917, 926, 942, 948, 953, 959, 970, 988, 1005, 1007, 1024, 1044, 1058, 1075, 1106, 1113, 1128, 1141, 1146, 1151, 1167, 1177, 1192, 1202, 1212, 1242, 1251, 1262, 1272, 1287, 1302, 1307, 1321, 1332, 1341, 1346, 1368, 1370, 1373, 1386, 1398, 1399, 1414, 1450, 1472, 1482, 1483, 1484, 1489, 1492, 1498, 1501, 1520, 1681, 1774, 2952, 3010, 3022, 3039, 3040, 3041, 3045, 3047, 3053, 3057, 3070, 3080, 3089, 3098, 3100, 3117, 3155, 3166, 3188, 3248, 3450, 3516
Zero-point energy: 219.0 kcal/mol
Entropy at 298.15 K (vibrations below 60 cm^-1 counted as 60): 547.8 J/(mol K)
Rotational constants (GHz): 0.763, 0.228, 0.220

**C=C(CCl)CO/C=C\[N+](=O)[O-], C6H8ClNO3**

19
C6H8ClNO3
H -1.3669 -1.4345 0.6010
H -1.4440 1.5363 -2.4646
H -0.2398 -1.6798 -0.7611
O 3.4541 1.3549 2.7127
C -1.5430 -0.0012 -0.9791
C -2.8730 0.0311 -0.9075
H 3.0308 -0.9610 2.2138
O 1.7693 1.8837 1.4447
C -0.7374 -0.9352 -0.1360
Cl 0.1516 -0.0773 -3.0939
O 0.2611 -0.1492 0.5331
C 2.2818 -0.3317 1.7701
H 1.1965 -1.9242 1.0010
H -3.4115 -0.5898 -0.2053
N 2.5068 1.0700 1.9852
C 1.2435 -0.8441 1.0952
C -0.7794 0.8909 -1.9007
H -3.4529 0.6781 -1.5499
H -0.0478 1.4830 -1.3587

Frequencies (harmonic, cm-1): 20, 22, 44, 73, 95, 144, 212, 217, 308, 357, 387, 426, 466, 568, 638, 688, 727, 780, 797, 825, 880, 930, 948, 951, 958, 1003, 1038, 1068, 1159, 1190, 1261, 1294, 1312, 1345, 1370, 1403, 1440, 1461, 1492, 1504, 1571, 1711, 1718, 3037, 3097, 3101, 3152, 3154, 3169, 3244, 3279
Zero-point energy: 88.7 kcal/mol
Entropy at 298.15 K (vibrations below 60 cm^-1 counted as 60): 456.1 J/(mol K)
Rotational constants (GHz): 1.632, 0.438, 0.404

**COP(=O)(OC)c1ccc(SC)o1, C7H11O4PS**

24
C7H11O4PS
O -1.5944 1.6760 1.7359
C -0.8286 0.1214 -0.3066
C -1.7244 -0.6212 -2.2095
H -2.8040 0.8240 -0.8508
O 0.8626 1.7142 0.8960
H 2.2206 3.1115 1.4618
H 2.5659 -2.1457 -3.7858
H -1.6082 -0.4301 3.3613
O 0.0683 -0.7419 -0.8736
H 0.7111 3.1362 2.4047
O 0.0999 -0.1924 2.2042
H 1.7396 -0.5729 -3.8271
C 1.4612 2.5020 1.9377
S 0.3675 -2.3621 -2.9667
C -0.4918 -1.1773 -2.0372
C -1.9470 0.2146 -1.0767
H 1.9154 1.8483 2.6786
C -0.8534 -1.0354 2.8659
P -0.4532 0.9226 1.2263
H 2.3749 -1.2157 -2.2870
H -1.3261 -1.7005 2.1444
C 1.9160 -1.4681 -3.2377
H -0.2976 -1.6188 3.5911
H -2.3744 -0.7885 -3.0493

Frequencies (harmonic, cm-1): 24, 39, 59, 64, 78, 97, 109, 126, 128, 157, 198, 218, 256, 301, 314, 356, 375, 440, 487, 512, 613, 641, 672, 725, 803, 819, 864, 894, 950, 960, 980, 998, 1029, 1086, 1103, 1142, 1189, 1192, 1202, 1215, 1217, 1231, 1310, 1352, 1363, 1474, 1481, 1484, 1492, 1505, 1509, 1510, 1516, 1517, 1597, 3050, 3058, 3058, 3135, 3143, 3155, 3162, 3170, 3172, 3265, 3276
Zero-point energy: 113.8 kcal/mol
Entropy at 298.15 K (vibrations below 60 cm^-1 counted as 60): 533.1 J/(mol K)
Rotational constants (GHz): 1.126, 0.353, 0.332

**C#CC[C@](O)(CF)OC, C6H9FO2**

18
C6H9FO2
C 0.1477 -0.2651 0.1745
C -1.6427 -0.7633 -1.3157
H -1.2808 -1.6763 -1.7909
H -0.1017 4.0889 1.1696
H -0.8697 0.6626 1.5141
O -0.5655 0.0946 -0.9731
F 1.4486 -1.8563 -1.0160
C 1.2884 0.7512 0.2731
H 1.8255 0.7634 -0.6731
C 0.2987 3.1394 0.9139
H -2.2424 -1.0121 -0.4407
H 1.3069 -1.8769 0.9927
H 1.9752 0.4315 1.0567
H -0.1372 -2.4002 0.1006
H -2.2538 -0.2147 -2.0252
C 0.7741 2.0784 0.5954
O -0.6554 -0.2581 1.3232
C 0.6843 -1.6872 0.1209

Frequencies (harmonic, cm-1): 73, 84, 106, 158, 200, 216, 296, 332, 339, 384, 419, 433, 467, 601, 642, 669, 671, 785, 886, 938, 990, 1066, 1098, 1116, 1136, 1185, 1214, 1229, 1273, 1307, 1322, 1401, 1451, 1472, 1475, 1510, 1515, 1530, 2176, 3031, 3070, 3082, 3105, 3128, 3141, 3151, 3461, 3768
Zero-point energy: 90.2 kcal/mol
Entropy at 298.15 K (vibrations below 60 cm^-1 counted as 60): 408.4 J/(mol K)
Rotational constants (GHz): 2.416, 1.187, 1.021

**NC(=O)[C@]1(O)CC[C@H]1F, C5H8FNO2**

17
C5H8FNO2
F 0.5962 1.3379 -1.8704
H -1.5733 -1.5588 0.0026
O 1.7047 -0.2874 1.5725
C -0.1402 0.1383 0.1343
C 0.6657 0.1427 -1.1772
H -1.0406 -0.6386 -2.2448
C -0.5404 -1.3116 -0.2210
H 1.7093 -0.1053 -1.0037
C 0.6598 0.3182 1.4107
C -0.1795 -1.0155 -1.6986
O -1.2574 0.9982 0.0524
N 0.1216 1.1641 2.3117
H 0.3248 -1.7845 -2.2750
H 0.1400 -2.0212 0.2418
H 0.5862 1.2983 3.1899
H -1.0201 1.7203 -0.5392
H -0.7566 1.6050 2.1140

Frequencies (harmonic, cm-1): 60, 118, 176, 230, 270, 293, 352, 388, 418, 442, 525, 571, 633, 651, 736, 741, 807, 934, 942, 991, 1020, 1089, 1100, 1141, 1166, 1190, 1252, 1265, 1275, 1306, 1357, 1386, 1423, 1472, 1498, 1604, 1763, 3093, 3096, 3130, 3156, 3169, 3608, 3751, 3788
Zero-point energy: 84.9 kcal/mol
Entropy at 298.15 K (vibrations below 60 cm^-1 counted as 60): 383.4 J/(mol K)
Rotational constants (GHz): 2.464, 1.323, 1.247

**C=CO[C@H](/C=C\Br)CC#N, C7H8BrNO**

18
C7H8BrNO
C 1.0895 -0.9736 1.3165
O 0.5596 -0.8686 -0.9739
H -0.7457 2.9301 0.9933
C 2.4427 -0.4418 1.1544
C 0.1177 -0.3988 0.2878
H 0.1234 -1.1529 -2.9085
H 1.1193 -2.0570 1.2127
Br -2.2444 1.1487 1.9329
H -0.8746 -0.7993 0.5056
C 0.0991 1.0997 0.3264
H -2.1311 -0.2898 -2.8913
H -2.0310 0.1278 -1.0929
N 3.5039 -0.0024 1.0281
H 0.7337 -0.7288 2.3167
H 0.9081 1.5978 -0.1957
C -1.5631 -0.2798 -1.9752
C -0.7845 1.8536 0.9681
C -0.3227 -0.7649 -2.0049

Frequencies (harmonic, cm-1): 19, 63, 83, 108, 139, 170, 232, 259, 345, 370, 389, 462, 531, 619, 659, 678, 712, 760, 848, 867, 882, 950, 990, 993, 1021, 1071, 1108, 1212, 1232, 1258, 1306, 1329, 1357, 1378, 1394, 1451, 1466, 1672, 1682, 2303, 3059, 3074, 3127, 3169, 3178, 3215, 3236, 3272
Zero-point energy: 85.3 kcal/mol
Entropy at 298.15 K (vibrations below 60 cm^-1 counted as 60): 441.0 J/(mol K)
Rotational constants (GHz): 1.210, 0.583, 0.437